## Geometry, calculated (gas phase, Å, at the energy minimum)

### C=C(CF)CO/C=C/CCl, C7H10ClFO

Rotational constants (GHz): 2.790, 0.356, 0.334

20
C=C(CF)CO/C=C/CCl
C 2.6823 1.0695 1.2084
H -2.5932 -1.8334 -2.8164
C 0.5939 2.3250 1.6065
Cl -1.4070 -3.8094 -2.4377
C -1.2331 -1.0628 0.0079
H 1.2289 2.9545 2.2267
H -2.0080 -1.4837 0.6347
C -2.1570 -2.2529 -1.9153
H -2.9486 -2.5140 -1.2195
F 0.0158 3.1298 0.6274
H 1.3021 -0.4083 -0.4114
O -0.4204 -0.2622 0.7277
H -0.3804 -0.9522 -1.9300
H 0.2205 0.9467 -0.8103
H -0.2201 1.9143 2.2018
C -1.1586 -1.3494 -1.2955
C 0.6423 0.3547 0.0065
H 3.2162 1.7412 1.8661
H 3.2389 0.2552 0.7660
C 1.3852 1.2375 0.9566

### C=C(CN)CO/C=C/Br, C6H10BrNO

Rotational constants (GHz): 3.198, 0.326, 0.312

19
C=C(CN)CO/C=C/Br
N -0.7823 1.3433 -1.8902
H 1.4043 -0.3381 0.9598
C 0.5272 2.0727 1.2265
H -1.5520 2.4898 -0.2353
H -0.9980 -3.0655 0.8584
Br 1.2266 -4.8142 0.1188
H 1.3620 1.8240 1.8670
H -1.9744 0.7777 -0.2924
O -0.4850 -1.1256 0.6644
C -1.1761 1.4938 -0.4886
C 0.9983 -2.9457 0.1795
C -0.1710 -2.4340 0.5686
H -0.1751 2.1040 -2.1646
H 1.8642 -2.3838 -0.1214
C 0.5470 -0.2103 0.2947
C -0.0105 1.1729 0.4027
H 0.8475 -0.4170 -0.7352
H -1.5921 1.3754 -2.4931
H 0.1392 3.0808 1.2804

### C=C(CN)CO/C=C/C(F)F, C7H11F2NO

Rotational constants (GHz): 1.509, 0.599, 0.523

22
C=C(CN)CO/C=C/C(F)F
H 2.5528 -1.7505 -0.7557
C 0.8271 0.3628 1.3471
C 1.1249 -0.8901 0.5688
C 0.4509 -2.0252 0.7378
H 1.5396 0.4626 2.1658
C -2.7690 1.1948 -0.8176
C -1.5007 0.6402 1.1714
C -1.4909 0.9121 -0.1360
H 0.9299 1.2342 0.6978
C 2.2363 -0.7549 -0.4326
O -0.4517 0.3629 1.9683
H 2.5734 0.3697 -2.1177
H -0.3673 -2.0940 1.4398
H 1.1329 -0.3850 -2.1111
H 0.7026 -2.9067 0.1644
H 3.0982 -0.2753 0.0373
N 1.7937 0.1126 -1.5283
H -3.6308 1.1778 -0.1516
H -0.5946 0.9239 -0.7403
F -2.9966 0.2892 -1.8161
H -2.4226 0.6243 1.7381
F -2.7380 2.4143 -1.4298

### C=C(CN)CO/C=C\C(F)F, C7H11F2NO

Rotational constants (GHz): 1.999, 0.474, 0.453

22
C=C(CN)CO/C=C\C(F)F
H -0.2708 -2.1571 2.2450
C 0.9832 0.4464 -1.4751
C -0.2979 0.3722 1.4727
H -1.5515 1.2483 -0.4396
H 1.6002 0.1763 -2.3369
H 0.7029 2.3977 -2.0195
C 0.2686 -1.5302 2.9494
H 1.8802 2.2001 -0.9168
H -0.2500 1.4192 1.1994
H -0.0639 -0.8384 -3.6270
C -0.7691 -0.6876 -2.8210
H -1.7717 -1.0688 -2.9579
O -0.9823 -0.4271 0.6227
H 1.4070 -0.0543 -0.6023
N 0.9593 1.8829 -1.1870
H 0.8006 0.5836 3.2346
H -2.3625 -0.2767 -0.8511
C -0.4132 -0.0603 -1.6994
F -0.2931 -1.6958 4.1829
C 0.2872 -0.0990 2.5751
F 1.5446 -2.0104 3.0535
C -1.4076 0.1790 -0.6015

### C=C(CN)CO/C=C/C1CCC1, C10H17NO

Rotational constants (GHz): 2.327, 0.317, 0.301

29
C=C(CN)CO/C=C/C1CCC1
C 2.5415 2.2488 1.4164
H 3.0303 0.2782 0.6411
N -2.2375 -2.5687 -2.1771
C -3.9580 -1.1904 0.6479
H 3.5516 3.9183 0.2612
C 2.3041 1.0685 0.4392
C -1.6182 -0.6452 0.1109
C 3.5347 2.8394 0.3935
C 2.8404 1.9864 -0.6891
O -0.4884 -1.4608 0.3905
H -2.7902 -1.8563 -2.6356
H 4.5480 2.4879 0.5813
H 2.0187 2.5346 -1.1515
H -3.6693 -3.2752 -0.8367
H -4.0241 -0.3054 1.2663
C -2.7016 -2.7746 -0.8074
H 2.8974 2.0149 2.4175
H 1.4987 -1.5121 0.6853
H 3.4488 1.5317 -1.4681
C -2.8254 -1.5277 0.0301
H -1.4526 -0.1284 -0.8411
H -4.8479 -1.7971 0.5499
C 0.9384 0.4936 0.3194
H 1.6433 2.8628 1.4905
H -1.9998 -3.4555 -0.3268
H -1.7397 0.1099 0.8912
H -1.2776 -2.2510 -2.1775
C 0.7016 -0.8131 0.4697
H 0.1328 1.1863 0.1089

### C=C(CN)CO/C=C\C1CCC1, C10H17NO

Rotational constants (GHz): 2.590, 0.335, 0.322

29
C=C(CN)CO/C=C\C1CCC1
C -1.3359 -0.1600 -1.6934
H -0.9915 -3.1468 0.0514
C 2.0470 2.1747 3.1516
O -0.5422 0.6089 -0.8102
H 2.9318 0.3665 2.3014
C -2.2205 -2.4704 -2.2572
H 0.2548 1.5041 1.3629
H -2.3252 0.2907 -1.6934
H 1.4496 3.6814 1.5534
C 1.9426 0.7699 2.5221
N -3.5813 -1.9462 -2.4040
H 2.7328 0.7729 -0.3282
C -0.8876 -2.0991 -0.1966
H -0.9458 -0.0796 -2.7154
C -1.4373 -1.6097 -1.3076
H -1.7534 -2.4362 -3.2446
H 1.3515 0.0107 3.0306
H 1.1448 2.4227 3.7087
C 0.8020 0.4811 -0.9937
C 1.9954 2.7557 1.7227
H 2.9982 2.8481 1.3036
H 2.9168 2.3975 3.7649
H -4.0899 -2.4751 -3.0991
C 1.3368 1.4318 1.2568
H -2.1782 -3.5078 -1.9109
C 1.6846 0.8764 -0.0751
H -0.3228 -1.4708 0.4759
H -4.0810 -2.0502 -1.5302
H 1.1037 0.0586 -1.9463